**Heats of reaction (computed, gas phase, 298.15 K, ±0.8 kcal/mol)**

reaction	type	ΔH (kcal/mol)
CCc1ccc2c(OC)c[nH]c2c1 + C (methane) → CC (ethane) + COc1c[nH]c2cc(C)ccc12	exchange of groups with methane	2.6
CCc1ccc2c(OC)c[nH]c2c1 + O[N+](=O)[O-] (nitric acid) → CCc1ccc2c(OC)c([N+](=O)[O-])[nH]c2c1 + O (water)	nitration of the aromatic ring with nitric acid	-28.2
CCc1ccc2c(OC)c[nH]c2c1 + ClCl (chlorine) → CCc1ccc2c(OC)c(Cl)[nH]c2c1 + Cl (hydrogen chloride)	chlorination of the aromatic ring	-25.6
CCc1ccc2c(OC)c[nH]c2c1 + ClCl (chlorine) → CCc1ccc2c(OCCl)c[nH]c2c1 + Cl (hydrogen chloride)	chlorination of a saturated carbon	-30.7
CCc1ccc2c(SC)c[nH]c2c1 + O[N+](=O)[O-] (nitric acid) → CCc1cc2[nH]cc(SC)c2cc1[N+](=O)[O-] + O (water)	nitration of the aromatic ring with nitric acid	-29.2
CCc1ccc2c(SC)c[nH]c2c1 + O[N+](=O)[O-] (nitric acid) → CCc1ccc2c(SC)c([N+](=O)[O-])[nH]c2c1 + O (water)	nitration of the aromatic ring with nitric acid	-28.4
CCc1ccc2c(SC)c[nH]c2c1 + OO (hydrogen peroxide) → CCc1ccc2c(S(C)=O)c[nH]c2c1 + O (water)	oxidation of the sulfur atom with hydrogen peroxide	-50.3
CCc1ccc2c(SC)c[nH]c2c1 + ClCl (chlorine) → CSc1c[nH]c2cc(CCCl)ccc12 + Cl (hydrogen chloride)	chlorination of a saturated carbon	-29.1
CN(C)c1c[nH]c2cc(Br)ccc12 + ClCl (chlorine) → CN(CCl)c1c[nH]c2cc(Br)ccc12 + Cl (hydrogen chloride)	chlorination of a saturated carbon	-34.1
CN(C)c1c[nH]c2cc(Br)ccc12 + O[N+](=O)[O-] (nitric acid) → CN(C)c1c[nH]c2cc(Br)cc([N+](=O)[O-])c12 + O (water)	nitration of the aromatic ring with nitric acid	-24.3
CN(C)c1c[nH]c2cc(Br)ccc12 + O[N+](=O)[O-] (nitric acid) → CN(C)c1c[nH]c2cc(Br)c([N+](=O)[O-])cc12 + O (water)	nitration of the aromatic ring with nitric acid	-24.9
CN(C)c1c[nH]c2cc(Br)ccc12 + ClCl (chlorine) → CN(C)c1c[nH]c2c(Cl)c(Br)ccc12 + Cl (hydrogen chloride)	chlorination of the aromatic ring	-28.7
CN(C)c1c[nH]c2cc(C(N)=O)ccc12 + C (methane) → Cc1ccc2c(N(C)C)c[nH]c2c1 + NC=O (formamide)	exchange of groups with methane	9.8
CN(C)c1c[nH]c2cc(C(N)=O)ccc12 + O[N+](=O)[O-] (nitric acid) → CN(C)c1c[nH]c2cc(C(N)=O)cc([N+](=O)[O-])c12 + O (water)	nitration of the aromatic ring with nitric acid	-25.3
CN(C)c1c[nH]c2cc(C(N)=O)ccc12 + O (water) → CN(C)c1c[nH]c2cc(C(=O)O)ccc12 + N (ammonia)	hydrolysis of the C(=O)-N bond	-0.2
CN(C)c1c[nH]c2cc(C(N)=O)ccc12 + O[N+](=O)[O-] (nitric acid) → CN(C)c1c[nH]c2c([N+](=O)[O-])c(C(N)=O)ccc12 + O (water)	nitration of the aromatic ring with nitric acid	-27.0